One bond to hydrogen stretched or pressed, calculated positions (Å) and forces (eV/Å, ±0.009). Atoms in the order of the SMILES, hydrogens last

molecule	bond	relaxed length (Å)	length (Å)	force on H, away from its neighbour (eV/Å)	energy above the relaxed shape (eV)
O[C@H](Br)/C=C\CF	C6–H12	1.087	0.957	6.449	0.370
O=C(Cc1ccncc1)OP(=O)(O)O	C9–H20	1.081	1.297	-4.192	0.554
CC(=O)O[C@H](O)C(=O)CCC(=O)O	O13–H23	0.966	0.888	5.063	0.178
Cc1ccc(CC(O)(O)CCO)cc1	O9–H23	0.962	1.156	-5.085	0.612
Nc1ccc(/C=C\C(=O)Cc2ccncc2)cc1	C10–H26	1.088	1.414	-4.522	0.997
C/N=C(\Cc1ccc(C#N)cc1)C(C)=O	C4–H20	1.088	1.002	3.722	0.148

# O[C@H](Br)/C=C\CF

atom x y z Fx Fy Fz
O1 1.534 0.881 -0.034 0.000 -0.018 0.002
C2 0.532 1.075 -0.942 -0.010 -0.002 -0.008
Br3 -0.236 2.922 -0.788 0.003 -0.007 0.002
C4 -0.635 0.148 -0.899 0.037 -0.003 0.008
C5 -0.866 -0.848 -0.037 -0.105 0.013 0.006
C6 -0.004 -1.255 1.118 -5.722 1.510 1.746
F7 0.138 -0.194 2.032 -0.023 0.082 0.080
H8 1.157 0.863 0.855 -0.006 0.006 0.014
H9 0.978 1.094 -1.931 -0.005 0.000 0.006
H10 -1.365 0.335 -1.674 -0.014 -0.001 -0.015
H11 -1.777 -1.413 -0.171 -0.021 0.006 -0.013
H12 0.879 -1.498 0.842 5.969 -1.593 -1.851
H13 -0.456 -2.074 1.668 -0.103 0.007 0.024

# O=C(Cc1ccncc1)OP(=O)(O)O

atom x y z Fx Fy Fz
O1 2.054 0.636 1.396 0.019 0.020 0.008
C2 1.387 -0.236 0.901 -0.031 -0.024 -0.008
C3 1.511 -0.724 -0.515 0.010 0.009 0.011
C4 0.331 -0.233 -1.319 0.018 -0.205 0.116
C5 0.384 0.987 -1.983 -0.058 -0.003 -0.027
C6 -0.737 1.420 -2.682 -0.002 0.041 -0.026
N7 -1.878 0.732 -2.756 0.077 0.008 0.033
C8 -1.918 -0.437 -2.112 -0.130 -0.217 0.062
C9 -0.854 -0.958 -1.386 -0.312 -3.310 1.758
O10 0.401 -0.890 1.562 0.014 0.008 0.012
P11 -0.224 -0.362 2.976 0.021 0.021 -0.033
O12 -1.087 -1.365 3.551 -0.016 -0.019 0.015
O13 -0.910 0.996 2.555 -0.002 -0.003 0.006
O14 1.010 0.084 3.811 0.004 -0.005 0.009
H15 1.532 -1.812 -0.505 -0.011 -0.005 -0.005
H16 2.443 -0.341 -0.919 0.008 0.007 0.002
H17 1.280 1.593 -1.962 -0.001 -0.010 0.011
H18 -0.717 2.366 -3.209 0.002 -0.017 0.010
H19 -2.848 -0.987 -2.183 0.011 0.012 0.000
H20 -0.972 -2.099 -0.780 0.384 3.690 -1.951
H21 -1.854 0.885 2.407 0.000 0.002 -0.001
H22 1.650 0.558 3.251 -0.004 0.000 -0.001

# CC(=O)O[C@H](O)C(=O)CCC(=O)O

atom x y z Fx Fy Fz
C1 0.529 0.296 3.034 0.013 0.024 -0.006
C2 0.435 -0.731 1.951 -0.006 0.018 0.033
O3 -0.386 -1.611 1.883 -0.008 -0.014 -0.009
O4 1.392 -0.527 1.022 0.004 -0.006 -0.023
C5 1.423 -1.420 -0.111 -0.007 0.002 -0.003
O6 2.722 -1.640 -0.470 -0.004 0.006 -0.005
C7 0.670 -0.662 -1.211 0.041 -0.012 0.013
O8 1.313 -0.023 -2.013 -0.001 0.005 -0.004
C9 -0.832 -0.743 -1.234 -0.039 0.022 -0.015
C10 -1.463 0.496 -1.836 0.019 -0.019 0.014
C11 -1.298 1.682 -0.927 0.021 -0.189 -0.057
O12 -0.804 1.653 0.172 -0.038 0.053 -0.049
O13 -1.784 2.806 -1.479 -0.663 -3.651 -3.208
H14 0.230 1.254 2.612 -0.002 -0.010 0.001
H15 -0.133 0.026 3.849 -0.002 -0.010 -0.001
H16 1.555 0.384 3.381 -0.001 -0.003 0.003
H17 0.943 -2.354 0.167 -0.002 -0.004 0.003
H18 2.961 -0.930 -1.082 0.001 0.002 0.001
H19 -1.202 -0.940 -0.230 0.000 -0.005 0.009
H20 -1.077 -1.621 -1.838 0.003 -0.008 0.000
H21 -1.016 0.743 -2.798 -0.002 0.007 0.004
H22 -2.530 0.352 -2.006 0.002 0.005 0.004
H23 -1.657 3.456 -0.887 0.673 3.787 3.294

# Cc1ccc(CC(O)(O)CCO)cc1

atom x y z Fx Fy Fz
C1 0.710 -4.179 -2.410 0.035 -0.040 -0.010
C2 0.501 -3.057 -1.434 -0.024 0.010 0.013
C3 -0.782 -2.582 -1.156 0.010 0.006 0.020
C4 -0.987 -1.563 -0.235 -0.008 0.000 -0.020
C5 0.090 -0.985 0.441 -0.033 0.023 0.020
C6 -0.115 0.155 1.398 -0.012 -0.008 0.017
C7 -0.211 1.509 0.687 0.046 -0.233 -0.301
O8 -1.379 1.468 -0.095 -0.055 0.033 0.036
O9 0.924 1.736 -0.119 0.359 -3.531 -3.211
C10 -0.243 2.659 1.687 0.069 0.030 0.013
C11 -0.278 4.029 1.030 -0.007 0.012 -0.023
O12 -1.453 4.233 0.238 0.048 0.001 -0.024
C13 1.371 -1.460 0.165 0.009 0.022 -0.011
C14 1.574 -2.479 -0.762 -0.010 -0.005 -0.002
H15 0.016 -4.106 -3.246 -0.005 0.001 -0.004
H16 1.724 -4.172 -2.806 -0.024 0.000 0.009
H17 0.547 -5.146 -1.931 0.000 0.022 -0.011
H18 -1.631 -3.012 -1.672 0.004 0.001 0.001
H19 -1.986 -1.195 -0.049 0.014 -0.002 0.000
H20 -1.030 0.013 1.973 -0.011 -0.015 0.011
H21 0.722 0.206 2.095 0.011 -0.009 0.007
H22 -1.555 2.375 -0.377 0.016 -0.035 0.001
H23 0.978 0.863 -0.875 -0.392 3.734 3.436
H24 0.653 2.602 2.309 -0.005 0.008 0.003
H25 -1.109 2.528 2.339 -0.005 -0.013 -0.006
H26 0.556 4.127 0.341 0.000 0.003 0.000
H27 -0.195 4.812 1.785 -0.001 -0.001 0.013
H28 -2.200 4.325 0.832 -0.042 0.000 0.029
H29 2.220 -1.025 0.678 -0.006 0.000 -0.006
H30 2.578 -2.827 -0.962 0.019 -0.009 -0.002

# Nc1ccc(/C=C\C(=O)Cc2ccncc2)cc1

atom x y z Fx Fy Fz
N1 -1.864 -2.654 1.608 0.009 0.002 0.022
C2 -1.765 -1.515 0.818 -0.013 0.007 -0.037
C3 -1.279 -0.323 1.356 0.003 -0.008 0.024
C4 -1.181 0.813 0.571 -0.011 -0.013 -0.029
C5 -1.583 0.807 -0.768 0.009 0.053 0.002
C6 -1.464 2.025 -1.583 -0.005 0.000 0.025
C7 -0.376 2.808 -1.617 -0.029 -0.012 0.031
C8 0.932 2.478 -0.983 -0.315 -0.018 -0.232
O9 1.512 3.286 -0.285 0.085 -0.129 -0.028
C10 1.597 1.154 -1.352 -1.827 -1.671 -2.628
C11 1.770 0.185 -0.211 -0.177 -0.189 -0.262
C12 1.481 -1.163 -0.396 0.009 -0.022 0.023
C13 1.602 -2.037 0.675 0.026 -0.002 0.027
N14 1.982 -1.667 1.900 -0.013 0.003 -0.013
C15 2.282 -0.374 2.061 0.010 -0.035 0.010
C16 2.205 0.578 1.053 -0.005 0.092 -0.033
C17 -2.127 -0.372 -1.284 -0.016 -0.020 -0.021
C18 -2.204 -1.521 -0.512 0.012 0.011 0.032
H19 -1.187 -2.702 2.353 -0.012 -0.002 -0.016
H20 -1.919 -3.518 1.097 0.004 -0.006 0.001
H21 -0.957 -0.298 2.389 0.000 0.002 0.000
H22 -0.800 1.728 1.006 0.004 0.012 0.007
H23 -2.340 2.334 -2.143 0.004 0.005 0.003
H24 -0.408 3.767 -2.118 0.006 0.013 -0.001
H25 2.582 1.430 -1.737 -0.105 -0.115 -0.223
H26 0.877 0.523 -2.392 2.341 2.018 3.301
H27 1.131 -1.525 -1.353 0.003 0.027 0.014
H28 1.368 -3.087 0.546 -0.002 -0.006 -0.001
H29 2.599 -0.084 3.055 -0.004 0.010 -0.012
H30 2.451 1.611 1.253 0.004 -0.002 0.014
H31 -2.474 -0.397 -2.309 0.004 -0.001 0.005
H32 -2.608 -2.431 -0.936 0.001 -0.004 -0.004

# C/N=C(\Cc1ccc(C#N)cc1)C(C)=O

atom x y z Fx Fy Fz
C1 -1.545 2.022 1.180 -0.007 -0.015 -0.012
N2 -0.940 2.174 -0.128 -0.003 -0.007 -0.011
C3 -0.869 1.182 -0.924 0.072 0.009 -0.054
C4 -1.359 -0.232 -0.693 3.037 -0.048 -1.717
C5 -0.343 -1.031 0.087 0.083 -0.007 -0.072
C6 0.831 -1.467 -0.533 0.017 -0.013 0.009
C7 1.785 -2.177 0.179 -0.028 0.011 0.004
C8 1.572 -2.463 1.530 0.015 -0.001 -0.002
C9 2.558 -3.194 2.272 -0.002 0.007 0.012
N10 3.354 -3.780 2.877 -0.003 -0.004 -0.007
C11 0.401 -2.040 2.157 -0.023 -0.008 0.015
C12 -0.546 -1.328 1.434 -0.010 0.007 0.014
C13 -0.167 1.439 -2.239 0.020 -0.052 -0.049
C14 0.334 2.827 -2.509 0.014 -0.019 -0.018
O15 -0.015 0.525 -3.026 -0.012 0.067 0.061
H16 -1.947 2.983 1.490 -0.006 0.000 0.005
H17 -2.338 1.273 1.221 -0.005 -0.010 0.001
H18 -0.769 1.738 1.892 0.005 0.002 0.003
H19 -1.518 -0.693 -1.665 0.058 -0.003 -0.032
H20 -2.231 -0.215 -0.200 -3.225 0.071 1.857
H21 0.988 -1.250 -1.580 0.000 0.001 -0.004
H22 2.690 -2.515 -0.302 0.018 -0.008 -0.011
H23 0.238 -2.272 3.200 0.005 0.004 -0.015
H24 -1.456 -1.006 1.922 -0.004 -0.001 0.011
H25 1.080 3.097 -1.765 0.003 0.006 0.012
H26 -0.475 3.547 -2.413 -0.017 0.014 0.001
H27 0.763 2.857 -3.505 -0.002 0.001 -0.001